Enthalpies of homolysis (calculated, gas phase, 298.15 K, some bonds left out, ±2 kJ/mol)

**CC(=O)NCNCO**

{"bond": "N-H", "radicals_formed": "CC(=O)[N]CNCO + [H]", "enthalpy_of_homolysis_kj_per_mol": 456}
{"bond": "O-H", "radicals_formed": "CC(=O)NCNC[O] + [H]", "enthalpy_of_homolysis_kj_per_mol": 449}
{"bond": "N-H", "radicals_formed": "CC(=O)NC[N]CO + [H]", "enthalpy_of_homolysis_kj_per_mol": 423}
{"bond": "C-N", "radicals_formed": "C[C]=O + [NH]CNCO", "enthalpy_of_homolysis_kj_per_mol": 416}
{"bond": "C-H", "radicals_formed": "[CH2]C(=O)NCNCO + [H]", "enthalpy_of_homolysis_kj_per_mol": 413}
{"bond": "C-H", "radicals_formed": "CC(=O)NCN[CH]O + [H]", "enthalpy_of_homolysis_kj_per_mol": 401}
{"bond": "C-H", "radicals_formed": "CC(=O)N[CH]NCO + [H]", "enthalpy_of_homolysis_kj_per_mol": 397}
{"bond": "C-N", "radicals_formed": "CC([NH])=O + [CH2]NCO", "enthalpy_of_homolysis_kj_per_mol": 391}
{"bond": "C-C", "radicals_formed": "[CH3] + O=[C]NCNCO", "enthalpy_of_homolysis_kj_per_mol": 376}
{"bond": "C-N", "radicals_formed": "CC(=O)NC[NH] + [CH2]O", "enthalpy_of_homolysis_kj_per_mol": 371}
{"bond": "C-N", "radicals_formed": "[CH2]NC(C)=O + [NH]CO", "enthalpy_of_homolysis_kj_per_mol": 347}

**CC(=O)NCNCOC(C)=O**

{"bond": "N-H", "radicals_formed": "CC(=O)[N]CNCOC(C)=O + [H]", "enthalpy_of_homolysis_kj_per_mol": 457}
{"bond": "N-H", "radicals_formed": "CC(=O)NC[N]COC(C)=O + [H]", "enthalpy_of_homolysis_kj_per_mol": 420}
{"bond": "C-H", "radicals_formed": "[CH2]C(=O)OCNCNC(C)=O + [H]", "enthalpy_of_homolysis_kj_per_mol": 418}
{"bond": "C-O", "radicals_formed": "CC(=O)NCNC[O] + C[C]=O", "enthalpy_of_homolysis_kj_per_mol": 417}
{"bond": "C-H", "radicals_formed": "[CH2]C(=O)NCNCOC(C)=O + [H]", "enthalpy_of_homolysis_kj_per_mol": 414}
{"bond": "C-N", "radicals_formed": "C[C]=O + CC(=O)OCNC[NH]", "enthalpy_of_homolysis_kj_per_mol": 409}
{"bond": "C-H", "radicals_formed": "CC(=O)NCN[CH]OC(C)=O + [H]", "enthalpy_of_homolysis_kj_per_mol": 400}
{"bond": "C-C", "radicals_formed": "CC(=O)NCNCO[C]=O + [CH3]", "enthalpy_of_homolysis_kj_per_mol": 396}
{"bond": "C-H", "radicals_formed": "CC(=O)N[CH]NCOC(C)=O + [H]", "enthalpy_of_homolysis_kj_per_mol": 394}
{"bond": "C-N", "radicals_formed": "CC([NH])=O + [CH2]NCOC(C)=O", "enthalpy_of_homolysis_kj_per_mol": 382}
{"bond": "C-N", "radicals_formed": "CC(=O)NC[NH] + [CH2]OC(C)=O", "enthalpy_of_homolysis_kj_per_mol": 372}
{"bond": "C-C", "radicals_formed": "[CH3] + CC(=O)OCNCN[C]=O", "enthalpy_of_homolysis_kj_per_mol": 371}
{"bond": "C-N", "radicals_formed": "[CH2]NC(C)=O + CC(=O)OC[NH]", "enthalpy_of_homolysis_kj_per_mol": 348}

**CC(=O)NCNC[N+](=O)[O-]**

{"bond": "N-H", "radicals_formed": "CC(=O)[N]CNC[N+](=O)[O-] + [H]", "enthalpy_of_homolysis_kj_per_mol": 458}
{"bond": "N-H", "radicals_formed": "CC(=O)NC[N]C[N+](=O)[O-] + [H]", "enthalpy_of_homolysis_kj_per_mol": 439}
{"bond": "C-N", "radicals_formed": "C[C]=O + [NH]CNC[N+](=O)[O-]", "enthalpy_of_homolysis_kj_per_mol": 418}
{"bond": "C-H", "radicals_formed": "[CH2]C(=O)NCNC[N+](=O)[O-] + [H]", "enthalpy_of_homolysis_kj_per_mol": 413}
{"bond": "C-H", "radicals_formed": "CC(=O)N[CH]NC[N+](=O)[O-] + [H]", "enthalpy_of_homolysis_kj_per_mol": 399}
{"bond": "C-N", "radicals_formed": "CC([NH])=O + [CH2]NC[N+](=O)[O-]", "enthalpy_of_homolysis_kj_per_mol": 394}
{"bond": "C-C", "radicals_formed": "[CH3] + O=[C]NCNC[N+](=O)[O-]", "enthalpy_of_homolysis_kj_per_mol": 380}
{"bond": "C-N", "radicals_formed": "CC(=O)NC[NH] + [CH2][N+](=O)[O-]", "enthalpy_of_homolysis_kj_per_mol": 375}
{"bond": "C-H", "radicals_formed": "CC(=O)NCN[CH][N+](=O)[O-] + [H]", "enthalpy_of_homolysis_kj_per_mol": 359}
{"bond": "C-N", "radicals_formed": "[CH2]NC(C)=O + [NH]C[N+](=O)[O-]", "enthalpy_of_homolysis_kj_per_mol": 349}